**Acidities (calculated, isolated molecules, 298.15 K, machine-learned potential, ±0.02 eV)**

C#Cc1ccc(C=NC2CCCCC2)cn1:

ion formed: atom, deprotonation enthalpy (eV)
[C-]#Cc1ccc(C=NC2CCCCC2)cn1: C, 15.824

NC(=O)c1cc2ccc(Cl)cc2o1:

[NH-]C(=O)c1cc2ccc(Cl)cc2o1: N, 15.165

C[Si](C)(C)C(O)Cc1ccc(C(F)(F)F)cc1:

C[Si](C)(C)C([O-])Cc1ccc(C(F)(F)F)cc1: O, 15.604

CC(=O)OCC1CO1:

[CH2-]C(=O)OCC1CO1: C, 15.917

O=C(O)c1cc2cccc(Br)c2[nH]1:

O=C(O)c1cc2cccc(Br)c2[n-]1: N, 14.299
O=C([O-])c1cc2cccc(Br)c2[nH]1: O, 14.364

CS(=O)(=O)C1CCN(S)C1:

CS(=O)(=O)C1CCN([S-])C1: S, 14.767
[CH2-]S(=O)(=O)C1CCN(S)C1: C, 15.639
CS(=O)(=O)[C-]1CCN(S)C1: C, 15.734